**Heats of reaction (calculated, isolated molecules, 298.15 K, ±0.04 eV)**

| reaction | type | ΔH (eV) | ΔG (eV) | log10 K |
| --- | --- | --- | --- | --- |
| O=Cc1cc(Cl)c(C(=O)O)[nH]1 + Cl (hydrogen chloride) = O=Cc1ccc(C(=O)O)[nH]1 + ClCl (chlorine) | reverse of the chlorination of the aromatic ring | 1.067 | 1.047 | -17.7 |
| O=C(O)c1ccc(C=NO)[nH]1 + O (water) = O=Cc1ccc(C(=O)O)[nH]1 + NO (hydroxylamine) | reverse of the oxime formation | 0.579 | 0.507 | -8.6 |
| N#CC(Cl)NC(=O)c1ccccc1[N+](=O)[O-] + O (water) = N#CC(Cl)NC(=O)c1ccccc1 + O[N+](=O)[O-] (nitric acid) | reverse of the nitration of the aromatic ring with nitric acid | 1.006 | 0.924 | -15.6 |
| N#CC(O)NC(=O)c1ccccc1 + Cl (hydrogen chloride) = N#CC(Cl)NC(=O)c1ccccc1 + O (water) | reverse of the exchange of chlorine for hydroxyl | 0.084 | 0.044 | -0.8 |
| C#CCC1CCC(c2ccc(C(F)(F)F)c([N+](=O)[O-])c2)C1 + O (water) = C#CCC1CCC(c2ccc(C(F)(F)F)cc2)C1 + O[N+](=O)[O-] (nitric acid) | reverse of the nitration of the aromatic ring with nitric acid | 1.006 | 0.909 | -15.4 |
| C#CCC1CCC(c2ccc(C(F)(F)F)cc2Cl)C1 + Cl (hydrogen chloride) = C#CCC1CCC(c2ccc(C(F)(F)F)cc2)C1 + ClCl (chlorine) | reverse of the chlorination of the aromatic ring | 1.230 | 1.190 | -20.1 |